Bond strengths, computed (isolated molecules, 298.15 K, machine-learned potential, ±0.5 kcal/mol)

CCC(C)(C)OC(C)=O:

{"bond": "C-C", "radicals_formed": "ethyl radical ([CH2]C) + C[C](C)OC(C)=O", "bond_dissociation_enthalpy_kcal_per_mol": 87.5}
{"bond": "C-C", "radicals_formed": "CC[C](C)OC(C)=O + methyl radical ([CH3])", "bond_dissociation_enthalpy_kcal_per_mol": 88.7}
{"bond": "C-O", "radicals_formed": "CC[C](C)C + CC([O])=O", "bond_dissociation_enthalpy_kcal_per_mol": 88.7}
{"bond": "C-C", "radicals_formed": "methyl radical ([CH3]) + [CH2]C(C)(C)OC(C)=O", "bond_dissociation_enthalpy_kcal_per_mol": 89.9}
{"bond": "C-C", "radicals_formed": "CCC(C)(C)O[C]=O + methyl radical ([CH3])", "bond_dissociation_enthalpy_kcal_per_mol": 91.4}
{"bond": "C-H", "radicals_formed": "[CH2]C(=O)OC(C)(C)CC + hydrogen atom ([H])", "bond_dissociation_enthalpy_kcal_per_mol": 98.5}
{"bond": "C-H", "radicals_formed": "C[CH]C(C)(C)OC(C)=O + hydrogen atom ([H])", "bond_dissociation_enthalpy_kcal_per_mol": 98.6}
{"bond": "C-O", "radicals_formed": "CCC(C)(C)[O] + acetyl radical (C[C]=O)", "bond_dissociation_enthalpy_kcal_per_mol": 98.9}
{"bond": "C-H", "radicals_formed": "[CH2]CC(C)(C)OC(C)=O + hydrogen atom ([H])", "bond_dissociation_enthalpy_kcal_per_mol": 101.1}
{"bond": "C-H", "radicals_formed": "[CH2]C(C)(CC)OC(C)=O + hydrogen atom ([H])", "bond_dissociation_enthalpy_kcal_per_mol": 102.6}

CN(C)C1CC(S(C)(=O)=O)CO1:

{"bond": "C-S", "radicals_formed": "CN(C)C1C[CH]CO1 + C[S](=O)=O", "bond_dissociation_enthalpy_kcal_per_mol": 70.3}
{"bond": "C-S", "radicals_formed": "CN(C)C1CC([S](=O)=O)CO1 + methyl radical ([CH3])", "bond_dissociation_enthalpy_kcal_per_mol": 71.9}
{"bond": "C-N", "radicals_formed": "C[N]C + CS(=O)(=O)C1C[CH]OC1", "bond_dissociation_enthalpy_kcal_per_mol": 79.8}
{"bond": "C-N", "radicals_formed": "methyl radical ([CH3]) + C[N]C1CC(S(C)(=O)=O)CO1", "bond_dissociation_enthalpy_kcal_per_mol": 79.8}
{"bond": "C-H", "radicals_formed": "CN(C)[C]1CC(S(C)(=O)=O)CO1 + hydrogen atom ([H])", "bond_dissociation_enthalpy_kcal_per_mol": 92.1}
{"bond": "C-H", "radicals_formed": "CN(C)C1CC(S(C)(=O)=O)[CH]O1 + hydrogen atom ([H])", "bond_dissociation_enthalpy_kcal_per_mol": 92.4}
{"bond": "C-H", "radicals_formed": "[CH2]N(C)C1CC(S(C)(=O)=O)CO1 + hydrogen atom ([H])", "bond_dissociation_enthalpy_kcal_per_mol": 92.9}
{"bond": "C-H", "radicals_formed": "CN(C)C1[CH]C(S(C)(=O)=O)CO1 + hydrogen atom ([H])", "bond_dissociation_enthalpy_kcal_per_mol": 96.9}
{"bond": "C-H", "radicals_formed": "CN(C)C1C[C](S(C)(=O)=O)CO1 + hydrogen atom ([H])", "bond_dissociation_enthalpy_kcal_per_mol": 97.5}
{"bond": "C-H", "radicals_formed": "[CH2]S(=O)(=O)C1COC(N(C)C)C1 + hydrogen atom ([H])", "bond_dissociation_enthalpy_kcal_per_mol": 103.9}